Calculated positions (Å) and forces (eV/Å, ±0.009), one bond to hydrogen stretched or pressed. Atoms in the order of the SMILES, hydrogens last

molecule	bond	relaxed length (Å)	length (Å)	force on H, away from its neighbour (eV/Å)	energy above the relaxed shape (eV)
C=C[C@@H](N/C=C/OC(C)=O)B(O)O	C2–H16	1.084	1.301	-4.123	0.547
NC(=O)/C=C/C=C\c1ccncc1	C5–H17	1.083	1.299	-4.214	0.555

C=C[C@@H](N/C=C/OC(C)=O)B(O)O

{"atoms": ["C", "C", "C", "N", "C", "C", "O", "C", "C", "O", "B", "O", "O", "H", "H", "H", "H", "H", "H", "H", "H", "H", "H", "H", "H"],
 "positions": [[0.528, 2.25, -1.339], [-0.346, 1.37, -1.823], [-1.344, 0.589, -1.013], [-1.315, 0.811, 0.43], [-0.28, 0.258, 1.195], [0.627, -0.617, 0.764], [1.505, -1.145, 1.703], [2.392, -2.064, 1.255], [3.291, -2.505, 2.37], [2.44, -2.451, 0.118], [-2.837, 0.77, -1.537], [-3.062, 0.905, -2.869], [-3.876, 0.749, -0.662], [0.617, 2.441, -0.278], [1.191, 2.791, -1.997], [-0.404, 1.156, -3.105], [-1.141, -0.479, -1.169], [-1.467, 1.782, 0.664], [-0.288, 0.545, 2.238], [0.76, -0.966, -0.245], [2.701, -2.794, 3.235], [3.928, -1.672, 2.664], [3.903, -3.332, 2.031], [-3.998, 0.957, -3.071], [-3.532, 0.611, 0.228]],
 "forces": [[0.005, -0.022, -0.28], [-0.107, -0.597, -3.602], [-0.059, -0.065, -0.178], [0.014, 0.049, -0.04], [0.032, -0.032, 0.015], [-0.015, 0.021, 0.029], [-0.013, 0.015, -0.002], [0.012, -0.006, -0.004], [0.006, 0.008, 0.003], [-0.001, -0.003, 0.003], [-0.014, 0.002, -0.056], [0.005, -0.004, 0.021], [0.02, 0.003, 0.025], [-0.031, -0.025, 0.019], [0.006, 0.005, 0.018], [0.176, 0.677, 4.063], [-0.001, -0.003, -0.006], [-0.004, -0.002, 0.002], [0.006, -0.004, -0.007], [0.008, -0.004, -0.014], [-0.003, 0.0, 0.003], [-0.007, -0.005, 0.0], [0.003, -0.004, -0.006], [-0.028, -0.001, -0.001], [-0.013, -0.002, -0.006]]}

NC(=O)/C=C/C=C\c1ccncc1

{"atoms": ["N", "C", "O", "C", "C", "C", "C", "C", "C", "C", "N", "C", "C", "H", "H", "H", "H", "H", "H", "H", "H", "H", "H"],
 "positions": [[-3.738, 2.652, 1.251], [-2.542, 2.204, 0.775], [-1.785, 2.919, 0.146], [-2.259, 0.776, 1.065], [-1.098, 0.228, 0.678], [-0.752, -1.154, 0.938], [0.345, -1.799, 0.495], [1.386, -1.276, -0.398], [1.122, -0.447, -1.49], [2.179, -0.011, -2.279], [3.456, -0.337, -2.066], [3.701, -1.145, -1.031], [2.717, -1.641, -0.188], [-4.29, 2.099, 1.877], [-3.944, 3.629, 1.155], [-3.007, 0.187, 1.584], [-0.25, 0.998, 0.066], [-1.43, -1.703, 1.581], [0.505, -2.812, 0.847], [0.111, -0.165, -1.743], [1.988, 0.632, -3.129], [4.738, -1.411, -0.871], [2.984, -2.293, 0.631]],
 "forces": [[-0.001, 0.018, -0.002], [-0.024, 0.017, 0.016], [-0.008, 0.048, -0.011], [0.193, 0.142, -0.14], [2.446, 2.142, -1.733], [0.139, 0.1, -0.105], [0.002, -0.014, -0.008], [-0.03, -0.016, 0.012], [0.002, -0.021, -0.023], [0.017, 0.004, -0.014], [0.012, -0.01, 0.014], [0.0, 0.001, -0.014], [0.016, 0.02, -0.013], [0.0, 0.0, -0.005], [0.007, -0.016, 0.002], [0.022, -0.022, -0.014], [-2.798, -2.408, 2.035], [-0.005, 0.03, 0.008], [0.001, 0.012, 0.001], [0.014, -0.021, -0.013], [-0.002, 0.001, 0.001], [-0.005, 0.004, -0.004], [0.001, -0.011, 0.011]]}